Bond dissociation enthalpies of CSCOCCc1cc(C=NO)ccc1C (calculated, gas phase, 298.15 K, from a machine-learned potential, ±3 kJ/mol)

| bond | radicals formed | bond dissociation enthalpy (kJ/mol) |
| --- | --- | --- |
| N-O | CSCOCCc1cc(C=[N])ccc1C + [OH] | 257.6 |
| C-S | C[S] + [CH2]OCCc1cc(C=NO)ccc1C | 300.8 |
| C-S | [CH3] + Cc1ccc(C=NO)cc1CCOC[S] | 312.2 |
| C-C | [CH2]OCSC + [CH2]c1cc(C=NO)ccc1C | 316.9 |
| C-O | [CH2]SC + Cc1ccc(C=NO)cc1CC[O] | 336.2 |
| O-H | CSCOCCc1cc(C=N[O])ccc1C + [H] | 350.8 |
| C-O | CSC[O] + [CH2]Cc1cc(C=NO)ccc1C | 359.8 |
| C-H | CSCOC[CH]c1cc(C=NO)ccc1C + [H] | 369.8 |
| C-H | [CH2]c1ccc(C=NO)cc1CCOCSC + [H] | 383.3 |
| C-H | CS[CH]OCCc1cc(C=NO)ccc1C + [H] | 391.2 |
| C-H | [CH2]SCOCCc1cc(C=NO)ccc1C + [H] | 397.3 |
| C-H | CSCO[CH]Cc1cc(C=NO)ccc1C + [H] | 398.6 |
| C-C | CSCOCCc1[c]ccc(C=NO)c1 + [CH3] | 431.8 |
| C-H | CSCOCCc1cc([C]=NO)ccc1C + [H] | 432.3 |
| C-C | [CH2]COCSC + Cc1[c]cc(C=NO)cc1 | 435.8 |
| C-C | CSCOCCc1c[c]ccc1C + [CH]=NO | 468.6 |
| C-H | CSCOCCc1[c]c(C=NO)ccc1C + [H] | 469.8 |
| C-H | CSCOCCc1cc(C=NO)c[c]c1C + [H] | 470.2 |
| C-H | CSCOCCc1cc(C=NO)[c]cc1C + [H] | 475.5 |